**Reaction enthalpies from bond strengths (computed, isolated molecules, 298.15 K, bond dissociation enthalpies in kcal/mol, machine-learned potential, ±0.5 kcal/mol)**

NCc1ccccc1[N+](=O)[O-] + N (ammonia) → NCN + O=[N+]([O-])c1ccccc1 (nitrobenzene): ΔH 6.2 kcal/mol
  broken: C-C in NCc1ccccc1[N+](=O)[O-] 96.5, N-H in N (ammonia) 107.2
  formed: C-N in NCN 81.9, C-H in O=[N+]([O-])c1ccccc1 (nitrobenzene) 115.6